Calculated heats of reaction (isolated molecules, 298.15 K, ±3 kJ/mol)

reaction	type	heat of reaction (kJ/mol)	Gibbs energy of reaction (kJ/mol)
C#CCCC(=O)S + chlorine, ClCl ⇌ C#CCC(Cl)C(=O)S + hydrogen chloride, Cl	chlorination of a saturated carbon	-106.2	-101.9
CCC1CN1C1CC1 + chlorine, ClCl ⇌ CC(Cl)C1CN1C1CC1 + hydrogen chloride, Cl	chlorination of a saturated carbon	-132.6	-129.7
C#CC=CC(=O)COC(F)(F)F + hydrogen, [H][H] ⇌ C#CC=CC(O)COC(F)(F)F	hydrogenation of the C=O bond	-71.7	-33.4
C=CC1CCN(C(C)(C)C)C1 + water, O ⇌ CC(C)(C)N1CCC(CCO)C1	addition of water to the C=C bond	-49.0	3.6